Bonds broken and formed, computed (gas phase, 298.15 K, bond dissociation enthalpies in kJ/mol, from a machine-learned potential, ±2 kJ/mol)

NCC(=O)c1cccc(Cl)c1 + ClCl (chlorine) -> Cl (hydrogen chloride) + NC(Cl)C(=O)c1cccc(Cl)c1: ΔH -135.8 kJ/mol
  broken: H-C in NCC(=O)c1cccc(Cl)c1 314.3, Cl-Cl in ClCl (chlorine) 242.0
  formed: H-Cl in Cl (hydrogen chloride) 431.1, C-Cl in NC(Cl)C(=O)c1cccc(Cl)c1 261.0

NC(=O)N1CCOC(CO)C1 + N (ammonia) -> NC(N)=O (urea) + OCC1CNCCO1: ΔH 18.0 kJ/mol
  broken: C-N in NC(=O)N1CCOC(CO)C1 371.4, N-H in N (ammonia) 448.6
  formed: C-N in NC(N)=O (urea) 405.5, N-H in OCC1CNCCO1 396.5